Bond dissociation enthalpy by substituent (calculated, isolated molecules, 298.15 K, ±0.5 kcal/mol)

| substituent | molecule | product | bond dissociation enthalpy (kcal/mol) |
| --- | --- | --- | --- |
| amino | NC1=CC1C(F)(F)F | NC1=C[C]1C(F)(F)F + [H] | 96.8 |
| difluoromethyl | FC(F)C1=CC1C(F)(F)F | FC(F)C1=C[C]1C(F)(F)F + [H] | 103.2 |
| aminomethyl | NCC1=CC1C(F)(F)F | NCC1=C[C]1C(F)(F)F + [H] | 101.4 |
| 2-hydroxyethyl | OCCC1=CC1C(F)(F)F | OCCC1=C[C]1C(F)(F)F + [H] | 101.2 |
| H | FC(F)(F)C1C=C1 | FC(F)(F)[C]1C=C1 + [H] | 102.1 |